Computed tautomeric equilibria (gas phase, 298.15 K, machine-learned potential, ±0.02 eV):

| tautomer A | tautomer B | ΔH (A to B) (eV) | ΔG (A to B) (eV) |
| --- | --- | --- | --- |
| COc1ccc2cc(C(=N)O)oc2c1 | COc1ccc2cc(C(N)=O)oc2c1 | -0.503 | -0.533 |
| COc1cccc(N=C(O)CC#N)c1 | COc1cccc(NC(=O)CC#N)c1 | -0.541 | -0.558 |
| COc1cccc(NC(O)=CC#N)c1 | COc1cccc(NC(=O)CC#N)c1 | -0.670 | -0.678 |
| NCC1=CCC(=S)N1 | NCc1ccc(S)[nH]1 | -0.158 | -0.173 |
| NCC1=CCC(S)=N1 | NCc1ccc(S)[nH]1 | -0.506 | -0.505 |
| N=C(O)CCc1cccc(Br)c1 | NC(=O)CCc1cccc(Br)c1 | -0.527 | -0.543 |
| NC(O)=CCc1cccc(Br)c1 | NC(=O)CCc1cccc(Br)c1 | -1.050 | -1.058 |
| COC(=O)C(N)=C[Si](C)(C)C | COC(=O)C(=N)C[Si](C)(C)C | -0.036 | -0.016 |
| C=C(O)Oc1cccc(C#N)c1Br | CC(=O)Oc1cccc(C#N)c1Br | -1.087 | -1.108 |